## Computed reaction energies (isolated molecules, 298.15 K, ±4 kJ/mol)

reaction,type,ΔH (kJ/mol),Gibbs energy of reaction (kJ/mol)
O=CC1(Cl)CC1c1ccc(C(F)(F)F)cc1 = O=CC1=CC1c1ccc(C(F)(F)F)cc1 + Cl (hydrogen chloride),reverse of the addition of hydrogen chloride to the C=C bond,160.1,111.3